# Electron affinities of radicals, computed (isolated molecules, 298.15 K, machine-learned potential, ±1.8 kJ/mol)

radical: anion, electron affinity (kJ/mol)
[CH2]C(=O)OCC[SiH3]: [CH2-]C(=O)OCC[SiH3], 182
[CH2]C(=O)OCCP(C)C: [CH2-]C(=O)OCCP(C)C, 186
[CH2]C(=O)OCCBr: [CH2-]C(=O)OCCBr, 201